## Computed conformers of CSC[C@@H](C=O)C(=O)O (isolated molecules, atoms numbered as in the SMILES, hydrogens last, from a machine-learned potential, ±0.4 kJ/mol)

conformer  shape                                                                                                                   energy above the lowest (kJ/mol)
1          C1-S2-C3-C4 -71°; S2-C3-C4-C5 -49°; C3-C4-C5-O6 146°; C3-C4-C7-O8 38°; C4-C7-O9-H17 5°; hydrogen bond O9-H···O6 1.73 Å  0.0
2          C1-S2-C3-C4 57°; S2-C3-C4-C5 48°; C3-C4-C5-O6 -125°; C3-C4-C7-O8 -87°; C4-C7-O9-H17 -178°                               4.4
3          C1-S2-C3-C4 75°; S2-C3-C4-C5 65°; C3-C4-C5-O6 167°; C3-C4-C7-O8 19°; C4-C7-O9-H17 10°; hydrogen bond O9-H···O6 1.79 Å   4.6
4          C1-S2-C3-C4 -90°; S2-C3-C4-C5 82°; C3-C4-C5-O6 10°; C3-C4-C7-O8 -2°; C4-C7-O9-H17 179°                                  5.5
5          C1-S2-C3-C4 59°; S2-C3-C4-C5 50°; C3-C4-C5-O6 -131°; C3-C4-C7-O8 97°; C4-C7-O9-H17 179°                                 5.5